# Calculated conformers (isolated molecules, atoms numbered as in the SMILES, hydrogens last, ±0.4 kJ/mol)

## Nc1cscc1S

conformer	shape	ΔE (kJ/mol)
1	H8-N1-C2-C3 -153°; C5-C6-S7-H12 -117°	0.0
2	H8-N1-C2-C3 -32°; C5-C6-S7-H12 91°	3.5

## O=C(O)c1cscc1C(F)(F)F

conformer	shape	ΔE (kJ/mol)
1	O1-C2-O3-H13 0°; O1-C2-C4-C5 179°; C7-C8-C9-F10 0°	0.0
2	O1-C2-O3-H13 0°; O1-C2-C4-C5 0°; C7-C8-C9-F10 0°	1.4
3	O1-C2-O3-H13 174°; O1-C2-C4-C5 -24°; C7-C8-C9-F10 122°	18.8
4	O1-C2-O3-H13 -170°; O1-C2-C4-C5 -144°; C7-C8-C9-F10 108°	27.4

## O=C(O)c1cscc1C1CC1

conformer	shape	ΔE (kJ/mol)
1	O1-C2-O3-H12 0°; O1-C2-C4-C5 176°; C7-C8-C9-C10 87°	0.0
2	O1-C2-O3-H12 0°; O1-C2-C4-C5 -7°; C7-C8-C9-C10 93°	4.2
3	O1-C2-O3-H12 0°; O1-C2-C4-C5 179°; C7-C8-C9-C10 -142°	10.7
4	O1-C2-O3-H12 -176°; O1-C2-C4-C5 12°; C7-C8-C9-C10 31°	14.7
5	O1-C2-O3-H12 0°; O1-C2-C4-C5 7°; C7-C8-C9-C10 -145°	21.0